Distorted molecules: calculated positions (Å), relaxed positions (Å), forces (kJ/mol/Å, ±0.9) and work on the way back, half of force times distance (kJ/mol); atoms in the order of the SMILES, hydrogens last

# CCOC(=O)OCN

C1: at (2.062, -0.072, -2.398); relaxed (2.168, 0.015, -2.414); force (884.5, 980.8, 342.6); work (86.8)
C2: at (1.854, -0.095, -0.967); relaxed (1.848, -0.297, -0.976); force (-656.2, -640.8, -462.6); work (68.8)
O3: at (0.113, -0.009, -0.795); relaxed (0.475, 0.079, -0.763); force (794.4, -91.4, -262.6); work (135.6)
C4: at (-0.031, -0.297, 0.465); relaxed (0.029, -0.146, 0.471); force (-306.5, 325.2, -224.7); work (14.7)
O5: at (0.544, -0.752, 1.364); relaxed (0.670, -0.616, 1.377); force (299.9, -229.4, 200.1); work (4.6)
O6: at (-1.166, 0.329, 0.548); relaxed (-1.244, 0.237, 0.535); force (-439.6, -76.4, 462.6); work (17.7)
C7: at (-1.785, -0.010, 1.919); relaxed (-1.852, 0.048, 1.850); force (-455.6, 182.1, -456.0); work (36.3)
N8: at (-3.270, 0.395, 1.755); relaxed (-3.199, 0.477, 1.833); force (567.0, 676.1, 539.2); work (68.9)
H9: at (1.984, 1.102, -2.556); relaxed (2.039, 1.077, -2.613); force (-8.0, -203.4, -93.8); work (5.0)
H10: at (1.585, -0.535, -3.040); relaxed (1.518, -0.545, -3.083); force (-487.1, -461.4, -508.7); work (29.6)
H11: at (3.299, -0.191, -2.692); relaxed (3.201, -0.256, -2.626); force (-320.5, 1.7, 107.9); work (19.2)
H12: at (1.960, -1.144, -0.802); relaxed (1.961, -1.356, -0.751); force (-59.5, -132.0, 69.4); work (15.7)
H13: at (2.434, 0.139, -0.249); relaxed (2.476, 0.263, -0.285); force (335.4, 390.2, 465.6); work (22.9)
H14: at (-1.206, 0.586, 2.515); relaxed (-1.274, 0.623, 2.568); force (55.9, 126.5, 208.7); work (6.0)
H15: at (-1.792, -1.033, 2.137); relaxed (-1.787, -1.007, 2.097); force (44.7, -131.8, 7.7); work (-1.8)
H16: at (-3.349, 1.502, 1.524); relaxed (-3.278, 1.456, 1.605); force (38.7, -360.4, 68.7); work (12.4)
H17: at (-3.752, -0.051, 1.136); relaxed (-3.751, -0.053, 1.175); force (-287.8, -355.5, -464.1); work (-8.8)

Sum of the work: 533.4 kJ/mol. Energy above the relaxed shape: 573.9 kJ/mol

# Cc1ccc(CSCC(F)(F)F)cc1

C1: at (2.912, -2.146, -1.295); relaxed (2.945, -2.252, -1.237); force (59.7, -456.6, 223.6); work (31.7)
C2: at (2.016, -1.105, -0.857); relaxed (2.013, -1.133, -0.871); force (-234.1, 94.5, -195.4); work (0.4)
C3: at (2.320, -0.208, 0.143); relaxed (2.352, -0.218, 0.129); force (150.8, -248.6, -108.0); work (4.4)
C4: at (1.545, 0.800, 0.436); relaxed (1.510, 0.837, 0.449); force (-406.8, 520.1, 241.4); work (18.3)
C5: at (0.277, 1.018, -0.233); relaxed (0.301, 1.012, -0.227); force (145.1, -65.5, -15.8); work (1.9)
C6: at (-0.655, 2.168, 0.062); relaxed (-0.622, 2.139, 0.129); force (39.5, -85.2, 76.7); work (4.5)
S7: at (-1.356, 2.014, 1.794); relaxed (-1.339, 1.990, 1.797); force (4.1, 26.4, -54.9); work (-0.4)
C8: at (-2.079, 0.380, 1.677); relaxed (-2.060, 0.348, 1.719); force (-199.6, 99.1, 416.5); work (5.3)
C9: at (-3.490, 0.344, 1.138); relaxed (-3.404, 0.283, 1.040); force (506.2, -451.8, -558.6); work (62.9)
F10: at (-3.876, -0.992, 1.041); relaxed (-3.860, -0.978, 1.034); force (-27.9, 121.2, 103.7); work (0.3)
F11: at (-4.359, 1.077, 1.544); relaxed (-4.321, 1.034, 1.649); force (-373.7, 270.8, 272.2); work (1.4)
F12: at (-3.327, 0.644, -0.229); relaxed (-3.345, 0.684, -0.238); force (-29.1, 25.0, 33.7); work (0.6)
C13: at (-0.039, 0.107, -1.256); relaxed (-0.045, 0.099, -1.217); force (-87.0, 173.6, 88.3); work (1.3)
C14: at (0.805, -0.905, -1.573); relaxed (0.801, -0.961, -1.534); force (133.0, -202.6, -16.6); work (5.1)
H15: at (3.475, -2.561, -0.366); relaxed (3.517, -2.584, -0.372); force (-65.8, 66.3, -129.1); work (-1.8)
H16: at (3.687, -1.940, -1.981); relaxed (3.655, -1.929, -1.999); force (52.9, 68.8, -93.2); work (0.4)
H17: at (2.368, -3.112, -1.648); relaxed (2.399, -3.105, -1.634); force (66.9, 174.9, 26.7); work (1.8)
H18: at (3.205, -0.407, 0.644); relaxed (3.285, -0.337, 0.663); force (152.7, 0.5, 106.3); work (7.1)
H19: at (1.749, 1.544, 1.324); relaxed (1.782, 1.526, 1.239); force (-10.1, -155.4, -176.8); work (8.7)
H20: at (-1.481, 2.099, -0.678); relaxed (-1.420, 2.233, -0.602); force (59.6, 83.8, 53.8); work (9.5)
H21: at (-0.046, 3.092, 0.160); relaxed (-0.086, 3.087, 0.174); force (-85.2, -27.7, -51.5); work (1.4)
H22: at (-2.180, -0.058, 2.731); relaxed (-2.197, 0.011, 2.744); force (29.8, 83.3, -104.1); work (1.9)
H23: at (-1.390, -0.232, 1.231); relaxed (-1.384, -0.341, 1.213); force (102.8, -165.7, -172.0); work (10.9)
H24: at (-0.969, 0.256, -1.785); relaxed (-0.986, 0.213, -1.742); force (-10.7, -13.6, -10.5); work (0.2)
H25: at (0.520, -1.653, -2.340); relaxed (0.512, -1.661, -2.307); force (27.1, 64.6, 43.7); work (0.4)

Sum of the work: 178.1 kJ/mol. Energy above the relaxed shape: 176.5 kJ/mol

# CN(C)/C=C\C=C\C1CC1

C1: at (2.677, -1.232, -2.610); relaxed (2.670, -1.345, -2.629); force (-86.7, -487.1, -120.4); work (29.0)
N2: at (2.049, -0.772, -1.440); relaxed (2.062, -0.774, -1.444); force (-42.2, -111.7, 63.3); work (-0.3)
C3: at (1.537, 0.501, -1.674); relaxed (1.570, 0.571, -1.628); force (145.0, 366.3, 147.5); work (18.6)
C4: at (1.316, -1.708, -0.651); relaxed (1.373, -1.664, -0.643); force (654.4, -22.6, -495.9); work (16.2)
C5: at (0.374, -1.507, 0.128); relaxed (0.305, -1.518, 0.176); force (-736.9, 36.7, 611.5); work (39.9)
C6: at (-0.505, -0.344, 0.446); relaxed (-0.572, -0.392, 0.437); force (-196.0, -165.8, 184.7); work (9.7)
C7: at (-1.576, -0.384, 1.365); relaxed (-1.559, -0.445, 1.346); force (316.0, -350.5, -135.1); work (14.7)
C8: at (-2.459, 0.679, 1.734); relaxed (-2.481, 0.665, 1.674); force (-41.3, 24.4, -110.1); work (3.6)
C9: at (-2.129, 1.525, 2.878); relaxed (-2.157, 1.583, 2.829); force (-158.8, 130.3, -163.2); work (10.0)
C10: at (-2.081, 2.081, 1.425); relaxed (-2.107, 2.094, 1.415); force (4.9, -19.4, 142.3); work (-0.9)
H11: at (3.456, -0.639, -2.976); relaxed (3.460, -0.686, -2.985); force (102.8, 104.9, -21.7); work (-2.2)
H12: at (3.068, -2.305, -2.460); relaxed (3.110, -2.309, -2.384); force (-6.4, 152.6, 16.2); work (0.2)
H13: at (1.968, -1.473, -3.459); relaxed (1.947, -1.491, -3.441); force (29.9, 79.0, 48.1); work (-0.6)
H14: at (1.461, 1.053, -0.718); relaxed (1.457, 1.061, -0.664); force (6.6, -23.7, -15.9); work (-0.5)
H15: at (0.572, 0.654, -2.093); relaxed (0.611, 0.603, -2.158); force (-88.2, -50.3, -101.6); work (2.9)
H16: at (2.320, 1.124, -2.222); relaxed (2.302, 1.129, -2.209); force (-112.5, -88.4, 30.4); work (1.0)
H17: at (1.815, -2.672, -0.671); relaxed (1.826, -2.648, -0.663); force (-18.4, 1.6, -9.3); work (-0.1)
H18: at (0.024, -2.391, 0.748); relaxed (0.070, -2.411, 0.743); force (65.8, 88.9, -81.4); work (0.8)
H19: at (-0.424, 0.500, -0.147); relaxed (-0.454, 0.522, -0.126); force (21.5, 159.3, -69.3); work (0.7)
H20: at (-1.734, -1.410, 1.881); relaxed (-1.705, -1.367, 1.902); force (25.9, 168.5, -67.6); work (3.3)
H21: at (-3.496, 0.488, 1.561); relaxed (-3.533, 0.431, 1.570); force (-52.0, -24.1, 13.8); work (1.7)
H22: at (-2.899, 1.858, 3.506); relaxed (-2.966, 1.911, 3.463); force (-94.0, 35.5, 61.7); work (2.8)
H23: at (-1.245, 1.368, 3.348); relaxed (-1.214, 1.419, 3.327); force (244.2, -39.7, 105.6); work (1.7)
H24: at (-2.842, 2.737, 1.087); relaxed (-2.885, 2.769, 1.093); force (-54.7, 42.8, 2.4); work (1.9)
H25: at (-1.112, 2.321, 1.075); relaxed (-1.133, 2.294, 0.996); force (71.3, -7.3, -36.3); work (0.8)

Sum of the work: 154.6 kJ/mol. Energy above the relaxed shape: 151.1 kJ/mol

# FC(F)(F)c1ccc(BCc2ccco2)cc1

F1: at (-2.443, 2.735, -2.724); relaxed (-2.443, 2.735, -2.724); force (0.0, -0.2, 2.6); work (0.0)
C2: at (-2.449, 3.117, -1.445); relaxed (-2.449, 3.117, -1.445); force (-1.6, 1.2, -3.3); work (0.0)
F3: at (-3.727, 3.196, -1.056); relaxed (-3.727, 3.196, -1.056); force (0.4, -0.5, -0.6); work (0.0)
F4: at (-1.957, 4.363, -1.404); relaxed (-1.957, 4.363, -1.404); force (1.2, 0.6, 0.5); work (0.0)
C5: at (-1.662, 2.188, -0.566); relaxed (-1.662, 2.188, -0.566); force (2.7, -3.4, -1.4); work (0.0)
C6: at (-1.807, 2.294, 0.813); relaxed (-1.807, 2.294, 0.813); force (-1.3, -0.3, 0.4); work (0.0)
C7: at (-1.065, 1.460, 1.636); relaxed (-1.065, 1.460, 1.636); force (0.5, 0.2, 3.9); work (0.0)
C8: at (-0.181, 0.500, 1.113); relaxed (-0.181, 0.500, 1.113); force (12.6, -0.9, -2.7); work (0.0)
B9: at (0.585, -0.391, 2.123); relaxed (0.585, -0.391, 2.123); force (12.4, -59.0, 27.5); work (0.0)
C10: at (1.539, -1.654, 1.882); relaxed (1.558, -1.590, 1.825); force (122.6, 348.3, -327.7); work (21.6)
C11: at (1.631, -2.142, 0.452); relaxed (1.631, -2.142, 0.452); force (-28.5, -22.8, 94.8); work (0.0)
C12: at (2.588, -2.164, -0.510); relaxed (2.588, -2.164, -0.510); force (8.6, 9.9, 6.3); work (0.0)
C13: at (1.998, -2.786, -1.659); relaxed (1.998, -2.786, -1.659); force (-3.3, 3.2, 0.8); work (0.0)
C14: at (0.731, -3.101, -1.304); relaxed (0.731, -3.101, -1.304); force (-2.5, -0.1, 0.6); work (0.0)
O15: at (0.488, -2.720, -0.019); relaxed (0.488, -2.720, -0.019); force (1.7, -5.9, -12.3); work (0.0)
C16: at (-0.058, 0.424, -0.283); relaxed (-0.058, 0.424, -0.283); force (1.3, -1.5, -5.7); work (0.0)
C17: at (-0.785, 1.262, -1.119); relaxed (-0.785, 1.262, -1.119); force (-2.7, 2.5, 3.2); work (0.0)
H18: at (-2.491, 3.018, 1.232); relaxed (-2.491, 3.018, 1.232); force (0.2, -0.4, 0.2); work (0.0)
H19: at (-1.172, 1.543, 2.710); relaxed (-1.172, 1.543, 2.710); force (1.0, -0.3, -1.2); work (0.0)
H20: at (0.438, -0.123, 3.279); relaxed (0.438, -0.123, 3.279); force (-1.9, 9.2, 0.2); work (0.0)
H21: at (1.324, -2.388, 2.539); relaxed (1.324, -2.388, 2.539); force (-60.5, -244.1, 207.4); work (0.0)
H22: at (2.557, -1.249, 2.122); relaxed (2.557, -1.249, 2.122); force (-61.5, -34.5, 10.1); work (0.0)
H23: at (3.587, -1.776, -0.414); relaxed (3.587, -1.776, -0.414); force (-1.2, -2.8, -0.2); work (0.0)
H24: at (2.459, -2.978, -2.611); relaxed (2.459, -2.978, -2.611); force (0.6, 0.9, -1.3); work (0.0)
H25: at (-0.082, -3.585, -1.812); relaxed (-0.082, -3.585, -1.812); force (-0.8, 0.4, -1.1); work (0.0)
H26: at (0.615, -0.294, -0.730); relaxed (0.615, -0.294, -0.730); force (-0.1, 0.9, 0.6); work (0.0)
H27: at (-0.680, 1.191, -2.191); relaxed (-0.680, 1.191, -2.191); force (0.1, -0.6, -1.3); work (0.0)

Sum of the work: 21.6 kJ/mol. Energy above the relaxed shape: 20.1 kJ/mol